# Conformers, computed (isolated molecules, atoms numbered as in the SMILES, hydrogens last, from a machine-learned potential, ±0.4 kJ/mol)

## N=C(CO)OCCCl

conformer: shape, ΔE (kJ/mol)
1: N1-C2-C3-O4 6°; C2-C3-O4-H12 80°; N1-C2-O5-C6 1°; C2-O5-C6-C7 -77°; O5-C6-C7-Cl8 -60°, 0.00
2: N1-C2-C3-O4 7°; C2-C3-O4-H12 81°; N1-C2-O5-C6 3°; C2-O5-C6-C7 77°; O5-C6-C7-Cl8 63°, 0.54
3: N1-C2-C3-O4 -6°; C2-C3-O4-H12 -80°; N1-C2-O5-C6 1°; C2-O5-C6-C7 -81°; O5-C6-C7-Cl8 -175°, 0.89
4: N1-C2-C3-O4 -1°; C2-C3-O4-H12 179°; N1-C2-O5-C6 0°; C2-O5-C6-C7 -78°; O5-C6-C7-Cl8 -63°; hydrogen bond N1-H···O4 2.20 Å, 1.01
5: N1-C2-C3-O4 3°; C2-C3-O4-H12 -175°; N1-C2-O5-C6 3°; C2-O5-C6-C7 -81°; O5-C6-C7-Cl8 -172°; hydrogen bond N1-H···O4 2.21 Å, 1.67

## N=C(CO)OCCc1ccccc1

1: N1-C2-C3-O4 5°; C2-C3-O4-H17 79°; N1-C2-O5-C6 4°; C2-O5-C6-C7 75°; O5-C6-C7-C8 53°, 0.00
2: N1-C2-C3-O4 -7°; C2-C3-O4-H17 -78°; N1-C2-O5-C6 -1°; C2-O5-C6-C7 174°; O5-C6-C7-C8 -66°, 0.17
3: N1-C2-C3-O4 -7°; C2-C3-O4-H17 -77°; N1-C2-O5-C6 -3°; C2-O5-C6-C7 -177°; O5-C6-C7-C8 65°, 0.50
4: N1-C2-C3-O4 1°; C2-C3-O4-H17 -1°; N1-C2-O5-C6 -1°; C2-O5-C6-C7 -179°; O5-C6-C7-C8 180°; hydrogen bond O4-H···N1 2.03 Å, 1.12
5: N1-C2-C3-O4 -1°; C2-C3-O4-H17 1°; N1-C2-O5-C6 -1°; C2-O5-C6-C7 -177°; O5-C6-C7-C8 67°; hydrogen bond O4-H···N1 2.03 Å, 2.23